**Calculated enthalpies of isomers (isolated molecules, 298.15 K, machine-learned potential, ±0.9 kJ/mol)**

C7H11NO3S:

isomer	ΔH relative to the lowest isomer listed (kJ/mol)
CS[C@H]1C(=O)NC(=O)[C@H]1CCO	5.3
CS[C@H]1C(=O)NC(=O)[C@@H]1CCO	0.0

C7H14N2O5S:

isomer	ΔH relative to the lowest isomer listed (kJ/mol)
NS(=O)(=O)[C@H]1C[C@H](NO)C[C@H](C(=O)O)C1	5.2
NS(=O)(=O)[C@H]1C[C@@H](NO)C[C@@H](C(=O)O)C1	1.6
NS(=O)(=O)[C@H]1C[C@@H](NO)C[C@H](C(=O)O)C1	0.3
NS(=O)(=O)[C@H]1C[C@H](NO)C[C@@H](C(=O)O)C1	0.0

C6H12O3:

isomer	ΔH relative to the lowest isomer listed (kJ/mol)
CO[C@H]1CO[C@@H](OC)C1	3.3
CO[C@H]1CO[C@H](OC)C1	0.0